# Vibrations (calculated, gas phase, harmonic)

## COc1ccc(C2=C[C@H]2C)cc1, C11H12O

Frequencies (harmonic, cm-1): 54, 60, 88, 115, 173, 190, 249, 265, 298, 360, 392, 425, 460, 492, 520, 557, 629, 657, 696, 746, 806, 825, 844, 849, 919, 955, 980, 1002, 1023, 1030, 1081, 1102, 1122, 1125, 1182, 1183, 1200, 1214, 1262, 1286, 1330, 1339, 1393, 1411, 1450, 1480, 1496, 1504, 1507, 1517, 1546, 1620, 1656, 1801, 3023, 3024, 3056, 3091, 3092, 3110, 3160, 3187, 3187, 3208, 3222, 3278
Zero-point energy: 5.400 eV
Entropy at 298.15 K (vibrations below 60 cm^-1 counted as 60): 444.2 J/(mol K)
Rotational constants (GHz): 2.797, 0.435, 0.387

## COC[C@](N)(O)Cl, C3H8ClNO2

Frequencies (harmonic, cm-1): 62, 114, 166, 223, 243, 306, 335, 368, 381, 438, 491, 591, 613, 861, 907, 1014, 1066, 1086, 1176, 1188, 1194, 1239, 1260, 1382, 1390, 1477, 1484, 1502, 1507, 1522, 1657, 3006, 3011, 3061, 3069, 3153, 3526, 3618, 3780
Zero-point energy: 3.315 eV
Entropy at 298.15 K (vibrations below 60 cm^-1 counted as 60): 378.9 J/(mol K)
Rotational constants (GHz): 3.126, 1.487, 1.265

## C=C(/C=C/OC(C)=O)OC(C)=O, C8H10O4

Frequencies (harmonic, cm-1): 12, 32, 54, 69, 80, 88, 119, 160, 194, 245, 276, 309, 373, 420, 485, 559, 580, 594, 618, 663, 675, 717, 851, 858, 877, 912, 962, 975, 996, 1013, 1049, 1070, 1071, 1154, 1238, 1262, 1276, 1313, 1343, 1409, 1411, 1437, 1480, 1480, 1487, 1487, 1661, 1722, 1821, 1827, 3067, 3067, 3142, 3142, 3184, 3184, 3186, 3201, 3253, 3293
Zero-point energy: 4.618 eV
Entropy at 298.15 K (vibrations below 60 cm^-1 counted as 60): 492.0 J/(mol K)
Rotational constants (GHz): 1.868, 0.406, 0.343

## C=C(/C=C\OC(C)=O)OC(C)=O, C8H10O4

Frequencies (harmonic, cm-1): 36, 42, 75, 91, 96, 118, 125, 150, 174, 239, 289, 366, 400, 431, 466, 580, 591, 606, 640, 672, 716, 740, 798, 843, 882, 913, 956, 974, 987, 1005, 1048, 1067, 1072, 1088, 1239, 1266, 1270, 1319, 1395, 1405, 1410, 1448, 1475, 1485, 1486, 1490, 1660, 1728, 1824, 1826, 3063, 3067, 3138, 3143, 3176, 3181, 3185, 3200, 3240, 3277
Zero-point energy: 4.629 eV
Entropy at 298.15 K (vibrations below 60 cm^-1 counted as 60): 479.8 J/(mol K)
Rotational constants (GHz): 1.408, 0.704, 0.522

## C#Cc1nccc(S(=O)(=O)COCC)c1OC1(C=C)CC1, C15H17NO4S

Frequencies (harmonic, cm-1): 24, 28, 47, 56, 56, 72, 78, 108, 132, 136, 152, 172, 183, 221, 239, 254, 264, 275, 280, 300, 311, 342, 349, 371, 406, 432, 471, 498, 515, 527, 559, 573, 587, 626, 646, 654, 663, 688, 730, 767, 776, 807, 822, 828, 860, 868, 884, 917, 939, 957, 970, 977, 985, 991, 1031, 1054, 1054, 1076, 1099, 1111, 1141, 1151, 1179, 1192, 1192, 1205, 1222, 1245, 1256, 1283, 1287, 1311, 1320, 1334, 1367, 1374, 1407, 1434, 1440, 1455, 1462, 1466, 1476, 1493, 1509, 1510, 1536, 1601, 1605, 1692, 2173, 3016, 3025, 3052, 3092, 3133, 3139, 3141, 3150, 3151, 3158, 3168, 3189, 3221, 3243, 3244, 3257, 3460
Zero-point energy: 8.056 eV
Entropy at 298.15 K (vibrations below 60 cm^-1 counted as 60): 635.0 J/(mol K)
Rotational constants (GHz): 0.450, 0.222, 0.197